Computed forces (kJ/mol/Å, ±0.9) and positions (Å), a distorted molecule. Atoms in the order of the SMILES, hydrogens last

## CC(=O)/C=C\[C@H]1C[C@H]1c1cccs1

Energy above the relaxed shape: 232.5 kJ/mol

atom,Fx (kJ/mol/Å),Fy (kJ/mol/Å),Fz (kJ/mol/Å),x (Å),y (Å),z (Å)
C1,3.2,3.3,19.7,-0.151,3.900,2.144
C2,7.5,136.1,43.2,-0.313,2.407,1.994
O3,-0.3,-6.7,-11.1,-0.312,1.673,2.965
C4,58.2,679.2,324.6,-0.468,1.928,0.601
C5,-126.6,-549.9,-1073.2,-0.531,0.702,0.525
C6,22.2,-222.9,378.5,-0.532,-0.552,1.044
C7,-1.3,21.8,-13.4,-1.409,-1.718,0.637
C8,3.7,18.6,-28.7,0.068,-1.831,0.460
C9,-1.1,4.7,-4.0,0.647,-1.850,-0.899
C10,-0.8,-0.5,1.4,0.085,-2.290,-2.067
C11,-0.2,-2.9,-0.9,0.948,-2.153,-3.189
C12,-0.6,0.5,1.9,2.155,-1.611,-2.853
S13,-2.0,-1.4,0.7,2.241,-1.257,-1.180
H14,-0.5,-0.8,-0.1,-1.014,4.411,1.713
H15,0.7,5.7,-0.9,-0.053,4.156,3.194
H16,0.3,-0.7,-0.1,0.729,4.236,1.594
H17,-2.1,-48.4,-18.9,-0.496,2.698,-0.161
H18,29.0,41.8,315.1,-0.662,0.466,-0.860
H19,3.7,-101.9,62.3,-0.382,-0.397,2.098
H20,4.1,5.4,-3.9,-2.006,-1.587,-0.254
H21,0.7,6.7,3.3,-1.877,-2.284,1.427
H22,1.6,8.9,3.9,0.592,-2.431,1.191
H23,-0.1,1.5,-0.8,-0.909,-2.708,-2.114
H24,0.5,0.9,1.6,0.688,-2.449,-4.194
H25,0.2,0.7,-0.2,2.993,-1.403,-3.496